# Calculated conformers (gas phase, atoms numbered as in the SMILES, hydrogens last, ±0.004 eV)

## C[Si](C)(C)[C@@H]1CC[C@@H](C(F)F)C1=O

| conformer | shape | relative energy (eV) |
| --- | --- | --- |
| 1 | C1-Si2-C5-C6 71°; C7-C8-C9-F10 51° | 0.000 |
| 2 | C1-Si2-C5-C6 59°; C7-C8-C9-F10 -66° | 0.003 |
| 3 | C1-Si2-C5-C6 -172°; C7-C8-C9-F10 -48° | 0.063 |
| 4 | C1-Si2-C5-C6 60°; C7-C8-C9-F10 62° | 0.121 |
| 5 | C1-Si2-C5-C6 -47°; C7-C8-C9-F10 -173° | 0.142 |

## CC(=O)OCSCC(F)(F)F

| conformer | shape | relative energy (eV) |
| --- | --- | --- |
| 1 | C1-C2-O4-C5 179°; C2-O4-C5-S6 -81°; O4-C5-S6-C7 105°; C5-S6-C7-C8 85°; S6-C7-C8-F9 180° | 0.000 |
| 2 | C1-C2-O4-C5 179°; C2-O4-C5-S6 174°; O4-C5-S6-C7 65°; C5-S6-C7-C8 85°; S6-C7-C8-F9 180° | 0.081 |
| 3 | C1-C2-O4-C5 -180°; C2-O4-C5-S6 176°; O4-C5-S6-C7 67°; C5-S6-C7-C8 174°; S6-C7-C8-F9 -63° | 0.164 |
| 4 | C1-C2-O4-C5 179°; C2-O4-C5-S6 179°; O4-C5-S6-C7 -156°; C5-S6-C7-C8 -76°; S6-C7-C8-F9 -60° | 0.210 |